Enthalpies of isomers, calculated (isolated molecules, 298.15 K):

**C4H12Si (±0.2 kcal/mol)**

isomer        enthalpy above the lowest of these (kcal/mol)
C[SiH2]C(C)C  0.0
CC(C)C[SiH3]  7.6

**C13H14ClNO2 (±0.7 kcal/mol)**

isomer                                           enthalpy above the lowest of these (kcal/mol)
CC(C)[C@@H]1C(=O)NC(=O)[C@H]1c1ccc(Cl)cc1        0.0
C=C[C@@H](CC(=O)O)N/C=C/c1ccc(Cl)cc1             40.3
O=C(c1cnccc1Cl)[C@@H]1C[C@H]2CCC[C@H]2O1         40.4
C=C[C@@H](N/C=C/c1ccc(Cl)cc1)OC(C)=O             44.2
C=C(CO/C=C\c1ccc(Cl)cc1)NC(C)=O                  47.0
C=C[C@@H](OC/C=C/c1ccc(Cl)cc1)C(N)=O             50.9
C=C[C@@H](OC/C=C/C(N)=O)c1ccc(Cl)cc1             52.2
C=C[C@@H](N/C=C\OC(C)=O)c1ccc(Cl)cc1             52.5
O=C(Cc1ccc(Cl)cc1)O/N=C\C1CCC1                   79.0
O=[N+]([O-])c1ccc([C@@H]2CCC=C[C@H]2CCl)cc1      92.1
C=C[C@@H](Cl)C[C@@H](C=C)c1ccc([N+](=O)[O-])cc1  113.3
C=C[C@@H](C[C@H](C=C)[N+](=O)[O-])c1ccc(Cl)cc1   113.4

**C13H23F2N3 (±0.3 kcal/mol)**

isomer                                        enthalpy above the lowest of these (kcal/mol)
FC(F)[C@@H]1CCC[C@@H](/N=C/[C@H]2CCCNC2)NC1   0.0
FC(F)[C@@H]1CCC[C@@H](/N=C/[C@@H]2CCCNC2)NC1  1.3
FC(F)[C@@H]1CCC[C@@H](/N=C\[C@H]2CCCNC2)NC1   3.8
FC(F)[C@@H]1CCC[C@@H](/N=C\[C@@H]2CCCNC2)NC1  4.3